Computed reaction enthalpies from bond strengths (gas phase, 298.15 K, bond dissociation enthalpies in kJ/mol, ±2 kJ/mol)

CC(=O)CC(C)[N+](=O)[O-] + S → CS + CC(CC=O)[N+](=O)[O-]: ΔH 53.8 kJ/mol
  broken: C-C in CC(=O)CC(C)[N+](=O)[O-] 363.0, S-H in S 380.5
  formed: C-S in CS 311.1, C-H in CC(CC=O)[N+](=O)[O-] 378.6

CC(=O)NC(C)CC(=O)O + O → CC(=O)NC(O)CC(=O)O + C: ΔH 16.3 kJ/mol
  broken: C-C in CC(=O)NC(C)CC(=O)O 351.5, O-H in O 496.4
  formed: C-O in CC(=O)NC(O)CC(=O)O 393.6, C-H in C 438.0